**Computed bond dissociation enthalpy by substituent (gas phase, 298.15 K, from a machine-learned potential, ±0.03 eV)**

substituent: molecule, product, bond dissociation enthalpy (eV)
propynyl: CC#CPCOC(C)=O, CC#C[PH] + [CH2]OC(C)=O, 2.805
4-fluorophenyl: CC(=O)OCPc1ccc(F)cc1, [CH2]OC(C)=O + Fc1ccc([PH])cc1, 2.871
bromo: CC(=O)OCPBr, [CH2]OC(C)=O + [PH]Br, 2.906
H: CC(=O)OCP, [CH2]OC(C)=O + [PH2], 2.965
phenoxy: CC(=O)OCPOc1ccccc1, [CH2]OC(C)=O + [PH]Oc1ccccc1, 2.972
trifluoromethoxy: CC(=O)OCPOC(F)(F)F, [CH2]OC(C)=O + FC(F)(F)O[PH], 3.059
carboxy: CC(=O)OCPC(=O)O, [CH2]OC(C)=O + O=C(O)[PH], 3.090

H: O=S(=O)(NCc1ccccc1)c1ccccc1, [NH]S(=O)(=O)c1ccccc1 + [CH2]c1ccccc1, 3.389
amino: Nc1cccc(S(=O)(=O)NCc2ccccc2)c1, [NH]S(=O)(=O)c1cccc(N)c1 + [CH2]c1ccccc1, 3.401
fluoro: O=S(=O)(NCc1ccccc1)c1cccc(F)c1, [NH]S(=O)(=O)c1cccc(F)c1 + [CH2]c1ccccc1, 3.411
methyl: Cc1cccc(S(=O)(=O)NCc2ccccc2)c1, Cc1cccc(S([NH])(=O)=O)c1 + [CH2]c1ccccc1, 3.411
chloro: O=S(=O)(NCc1ccccc1)c1cccc(Cl)c1, [NH]S(=O)(=O)c1cccc(Cl)c1 + [CH2]c1ccccc1, 3.442
bromo: O=S(=O)(NCc1ccccc1)c1cccc(Br)c1, [NH]S(=O)(=O)c1cccc(Br)c1 + [CH2]c1ccccc1, 3.452
hydroxy: O=S(=O)(NCc1ccccc1)c1cccc(O)c1, [NH]S(=O)(=O)c1cccc(O)c1 + [CH2]c1ccccc1, 3.525
mercapto: O=S(=O)(NCc1ccccc1)c1cccc(S)c1, [NH]S(=O)(=O)c1cccc(S)c1 + [CH2]c1ccccc1, 3.545